Proton affinities of CN(C)c1ccnc(CN)n1, computed (isolated molecules, 298.15 K, ±0.5 kcal/mol)

| ion formed | atom | proton affinity (kcal/mol) |
| --- | --- | --- |
| CN(C)c1cc[nH+]c(CN)n1 | N | 243.8 |
| CN(C)c1ccnc(CN)[nH+]1 | N | 236.5 |
| CN(C)c1ccnc(C[NH3+])n1 | N | 234.2 |
| C[NH+](C)c1ccnc(CN)n1 | N | 214.2 |